Vibrations of CP(C)[C@]1(Br)S[C@H](F)[C@]1(CN)OCc1ccccc1, C13H18BrFNOPS (calculated, isolated molecules, harmonic)

Harmonic vibrations (cm^-1): 21, 27, 42, 62, 88, 112, 121, 140, 152, 168, 176, 184, 193, 206, 216, 222, 244, 245, 257, 278, 293, 318, 332, 355, 367, 410, 438, 444, 500, 564, 626, 641, 651, 690, 709, 730, 744, 753, 793, 806, 836, 839, 863, 872, 886, 898, 909, 926, 932, 972, 992, 999, 1009, 1017, 1025, 1042, 1051, 1098, 1099, 1111, 1152, 1174, 1197, 1200, 1221, 1246, 1264, 1272, 1311, 1326, 1332, 1359, 1361, 1381, 1402, 1421, 1462, 1469, 1473, 1483, 1488, 1492, 1516, 1536, 1636, 1657, 1678, 3015, 3032, 3032, 3034, 3061, 3099, 3104, 3119, 3122, 3128, 3144, 3170, 3181, 3189, 3198, 3207, 3517, 3598
Zero-point energy: 183.2 kcal/mol
Entropy at 298.15 K (vibrations below 60 cm^-1 counted as 60): 624.8 J/(mol K)
Rotational constants (GHz): 0.442, 0.166, 0.160